Calculated tautomers (isolated molecules, 298.15 K, machine-learned potential, ±1.7 kJ/mol)

| tautomer A | tautomer B | ΔH (A to B) (kJ/mol) | ΔG (A to B) (kJ/mol) | B at equilibrium (%) |
| --- | --- | --- | --- | --- |
| CC(C)C(=O)C(O)CO | CC(C)C(O)C(=O)CO | 4 | 4 | 20 |
| CC(C)=C(O)C(O)CO | CC(C)C(O)C(=O)CO | -44 | -43 | >99 |
| CC(C)C(O)C(O)=CO | CC(C)C(O)C(=O)CO | -37 | -37 | >99 |
| CC(C)C(O)=C(O)CO | CC(C)C(O)C(=O)CO | -40 | -39 | >99 |
| CC(O)=C(O)CO | CC(O)C(=O)CO | -34 | -35 | >99 |
| C=C(O)C(O)CO | CC(O)C(=O)CO | -46 | -50 | >99 |
| CC(O)C(O)=CO | CC(O)C(=O)CO | -36 | -37 | >99 |
| CC(=O)C(O)CO | CC(O)C(=O)CO | 10 | 9 | 3 |
| CN(C)C(O)=C(O)CO | CN(C)C(O)C(=O)CO | -49 | -45 | >99 |
| CN(C)C(=O)C(O)CO | CN(C)C(O)C(=O)CO | 56 | 60 | <1 |
| CN(C)C(O)C(O)=CO | CN(C)C(O)C(=O)CO | -37 | -36 | >99 |
| CN(C)C(O)C(O)C=O | CN(C)C(O)C(=O)CO | -15 | -13 | >99 |